Bond strengths of Clc1cccc(Br)n1, calculated (gas phase, 298.15 K, ±0.02 eV)

bond  radicals formed         bond dissociation enthalpy (eV)
C-Br  Clc1ccc[c]n1 + [Br]     3.367
C-Cl  [Cl] + Brc1ccc[c]n1     4.033
C-H   Clc1c[c]cc(Br)n1 + [H]  4.894
C-H   Clc1cc[c]c(Br)n1 + [H]  5.001
C-H   Clc1[c]ccc(Br)n1 + [H]  5.004